# Bonds broken and formed, calculated (gas phase, 298.15 K, bond dissociation enthalpies in kcal/mol, ±0.5 kcal/mol)

O=C(O)CBS + ClCl → Cl + O=C(O)C(Cl)BS; broken H-C in O=C(O)CBS 92.3, Cl-Cl in ClCl 57.8; formed H-Cl in Cl 103.0, C-Cl in O=C(O)C(Cl)BS 69.0; ΔH 150.1 - 172.0 = -21.9 kcal/mol

OCCC(O)Br + CCl → CCC(O)Br + OCCl; broken C-C in OCCC(O)Br 87.7, C-Cl in CCl 83.6; formed C-C in CCC(O)Br 88.5, C-Cl in OCCl 83.2; ΔH 171.3 - 171.7 = -0.4 kcal/mol

CC(C)(C)C1CS1 + CCl → CC1CS1 + CC(C)(C)Cl; broken C-C in CC(C)(C)C1CS1 89.9, C-Cl in CCl 83.6; formed C-C in CC1CS1 92.7, C-Cl in CC(C)(C)Cl 85.4; ΔH 173.5 - 178.1 = -4.6 kcal/mol